Tautomers (calculated, isolated molecules, 298.15 K, ±0.4 kcal/mol)

tautomer A: tautomer B; ΔH (A to B) (kcal/mol); ΔG (A to B) (kcal/mol); B at equilibrium (%)
COCC=NCC(C)=O: C=C(O)CN=CCOC; 10.0; 10.7; <1
COCC=NCC(C)=O: COCC=NC=C(C)O; 0.8; 1.5; 8
COCCN=CC(C)=O: C=C(O)C=NCCOC; 6.2; 7.2; <1